Enthalpies of isomers, computed (isolated molecules, 298.15 K)

**C13H12N2S (±1.1 kJ/mol)**

isomer: ΔH relative to the lowest isomer listed (kJ/mol)
Nc1ccncc1/C=C/Sc1ccccc1: 0.0
Nc1ccncc1/C=C\Sc1ccccc1: 2.5

**C13H17NO (±3 kJ/mol)**

CC(C)(C)c1cccc(/C=C/C(N)=O)c1: 0.0
O=CC1CCN(Cc2ccccc2)CC1: 84.7
COc1ccc(/C=C/C=N/C(C)C)cc1: 148.8
COc1ccc(/C=C/C=C/N(C)C)cc1: 197.9

**C8H16N2O (±0.9 kJ/mol)**

CC(=O)[C@H]1CCCC[C@@H]1NN: 0.0
CC(=O)[C@H]1CCCC[C@H]1NN: 4.2

**C13H15FO2 (±1.1 kJ/mol)**

CC(=O)O[C@H]1CC[C@@H](c2ccc(F)cc2)C1: 0.0
CC(=O)O[C@H]1CC[C@H](c2ccc(F)cc2)C1: 1.6

**C11H22S (±2 kJ/mol)**

CS[C@@H]1CC[C@@H](C(C)(C)C)CC1: 0.0
CC[C@H]1CC[C@@H](SC)[C@@H](CC)C1: 2.3

**C5H8ClNO2 (±1.7 kJ/mol)**

COC(=O)[C@H]1N[C@@H]1CCl: 0.0
C=C(C)[C@H](NCl)C(=O)O: 24.0
CO[C@H]1CC(=O)N(Cl)C1: 47.0
C=C[C@H](Cl)CC[N+](=O)[O-]: 221.6